**Tautomers, computed (isolated molecules, 298.15 K, ±1.5 to 3 kJ/mol)**

| tautomer A | tautomer B | ΔH (A to B) (kJ/mol) | ΔG (A to B) (kJ/mol) | B at equilibrium (%) |
| --- | --- | --- | --- | --- |
| C=C(O)ON1CCOC(S)C1 | CC(=O)ON1CCOC(S)C1 | -96.3 | -100.5 | >99 |
| OCc1cnc(O)[nH]1 | OCc1c[nH]c(O)n1 | -1.3 | -1.7 | 66 |
| O=c1[nH]cc(CO)[nH]1 | OCc1c[nH]c(O)n1 | 34.4 | 34.5 | <1 |
| CCCNC(O)C(=N)N | CCCNC(=O)C(N)N | -50.3 | -51.2 | >99 |
| CCCNC(O)=C(N)N | CCCNC(=O)C(N)N | -108.9 | -106.8 | >99 |
| CCCN=C(O)C(N)N | CCCNC(=O)C(N)N | -54.5 | -56.0 | >99 |
| C=C(COC=C=[N+]([O-])O)S(C)(=O)=O | C=C(COC=C[N+](=O)[O-])S(C)(=O)=O | -157.4 | -153.2 | >99 |
| C=C1NC(Oc2nnn(COC)n2)=Cc2oncc21 | COCn1nnc(Oc2cc3oncc3c(C)n2)n1 | -90.1 | -91.5 | >99 |
| C=c1nc(Oc2nnn(COC)n2)cc2c1=CNO2 | COCn1nnc(Oc2cc3oncc3c(C)n2)n1 | -163.5 | -165.8 | >99 |
| C=C(O)OC=C(O)S | CC(=O)OCC(=O)S | -176.0 | -177.1 | >99 |
| CC(=O)OC=C(O)S | CC(=O)OCC(=O)S | -69.5 | -67.9 | >99 |
| C=C(O)OCC(=O)S | CC(=O)OCC(=O)S | -110.1 | -112.7 | >99 |
| CC(=O)OCC(O)=S | CC(=O)OCC(=O)S | -16.4 | -18.1 | >99 |